## Torsional energies of COC/C=C/Cl, calculated (isolated molecules, the rest relaxed at each angle, atoms numbered as in the SMILES, hydrogens last, machine-learned potential, ±0.4 kJ/mol)

{"o2_c3_c4_c5_angle_degrees": -120, "relative_energy_kj_per_mol": 2}
{"o2_c3_c4_c5_angle_degrees": -60, "relative_energy_kj_per_mol": 11}
{"o2_c3_c4_c5_angle_degrees": 0, "relative_energy_kj_per_mol": 0}
{"o2_c3_c4_c5_angle_degrees": 60, "relative_energy_kj_per_mol": 11}
{"o2_c3_c4_c5_angle_degrees": 120, "relative_energy_kj_per_mol": 2}
{"o2_c3_c4_c5_angle_degrees": 180, "relative_energy_kj_per_mol": 10}